Computed bond lengths and angles of CC(=O)NC[C@@H]1C[C@](C=O)(C(N)=O)N[C@H](C)S1 (isolated molecules, atoms numbered as in the SMILES, hydrogens last)

{"bond": "C1-C2", "length_angstrom": 1.508}
{"bond": "C2=O3", "length_angstrom": 1.219}
{"bond": "C2-N4", "length_angstrom": 1.362}
{"bond": "N4-C5", "length_angstrom": 1.445}
{"bond": "C5-C6", "length_angstrom": 1.525}
{"bond": "C6-C7", "length_angstrom": 1.520}
{"bond": "C7-C8", "length_angstrom": 1.533}
{"bond": "C8-C9", "length_angstrom": 1.532}
{"bond": "C9=O10", "length_angstrom": 1.203}
{"bond": "C8-C11", "length_angstrom": 1.542}
{"bond": "C11-N12", "length_angstrom": 1.350}
{"bond": "C11=O13", "length_angstrom": 1.215}
{"bond": "C8-N14", "length_angstrom": 1.456}
{"bond": "N14-C15", "length_angstrom": 1.450}
{"bond": "C15-C16", "length_angstrom": 1.514}
{"bond": "C15-S17", "length_angstrom": 1.832}
{"bond": "S17-C6", "length_angstrom": 1.817}

{"angle": "C1-C2-O3", "value_degrees": 122.6}
{"angle": "C1-C2-N4", "value_degrees": 115.6}
{"angle": "O3-C2-N4", "value_degrees": 121.8}
{"angle": "C2-N4-C5", "value_degrees": 120.2}
{"angle": "N4-C5-C6", "value_degrees": 113.4}
{"angle": "C5-C6-C7", "value_degrees": 110.5}
{"angle": "C5-C6-S17", "value_degrees": 108.7}
{"angle": "C7-C6-S17", "value_degrees": 111.1}
{"angle": "C6-C7-C8", "value_degrees": 112.5}
{"angle": "C7-C8-C9", "value_degrees": 108.5}
{"angle": "C7-C8-C11", "value_degrees": 108.9}
{"angle": "C7-C8-N14", "value_degrees": 115.1}
{"angle": "C9-C8-C11", "value_degrees": 102.8}
{"angle": "C9-C8-N14", "value_degrees": 111.0}